Reaction enthalpies from bond strengths (computed, gas phase, 298.15 K, bond dissociation enthalpies in kJ/mol, ±3 kJ/mol)

CN(C)CC(=O)N(C)Cc1ccccc1 + hydrogen, [H][H] → CN(C)CC(=O)N(C)C + benzene, c1ccccc1; broken C-C in CN(C)CC(=O)N(C)Cc1ccccc1 401.6, H-H in hydrogen, [H][H] 435.4; formed C-H in CN(C)CC(=O)N(C)C 387.1, C-H in benzene, c1ccccc1 471.0; ΔH 837.0 - 858.1 = -21.1 kJ/mol